**Enthalpies of isomers of C9H10O2, computed (gas phase, 298.15 K, ±0.2 kcal/mol)**

isomer,relative enthalpy (kcal/mol)
C#CC[C@@H]1COC(=O)[C@@H]1C=C,1.8
C#CC[C@@H]1COC(=O)[C@H]1C=C,0.0